Geometry of C=CC[C@H](CO)CC#N, C7H11NO, calculated (isolated molecules, Å, at the energy minimum)

Rotational constants (GHz): 2.123, 1.166, 0.865

20
C7H11NO
H 0.4791 0.1162 2.3031
N 1.8097 -2.2571 0.7175
H 0.4681 -0.5986 -1.3942
H -0.8357 -0.7919 1.5446
C -1.6357 -0.5793 -1.0694
H -0.7133 1.4193 0.5672
C 1.3813 1.4747 0.1600
C -0.3063 0.1083 -1.0876
C 0.0681 0.7124 0.2687
H -2.7842 -2.3411 -1.1981
H -0.3196 0.9135 -1.8268
C 0.1436 -0.3462 1.3763
O 1.7427 2.1200 1.3708
C 1.0735 -1.4222 1.0313
H -0.9566 -2.5458 -1.3958
H 2.1922 0.7807 -0.0633
H -2.5038 0.0496 -0.8966
C -1.8024 -1.8913 -1.2291
H 1.3209 2.1918 -0.6629
H 1.1786 2.8867 1.4841